**Conformers, computed (isolated molecules, atoms numbered as in the SMILES, hydrogens last, ±0.004 eV)**

**N#C[C@H](c1nc[nH]n1)c1nnno1**

{"conformer": "1", "shape": "C2-C3-C4-N5 65°; C2-C3-C9-N10 -135°", "relative_energy_ev": 0.000}
{"conformer": "2", "shape": "C2-C3-C4-N5 -72°; C2-C3-C9-N10 -2°", "relative_energy_ev": 0.015}

**NCc1cc(Cc2ccccc2)oc1C(F)(F)F**

{"conformer": "1", "shape": "H19-N1-C2-C3 -55°; N1-C2-C3-C4 93°; C4-C5-C6-C7 -1°; C5-C6-C7-C8 89°; O13-C14-C15-F16 -52°", "relative_energy_ev": 0.000}
{"conformer": "2", "shape": "H19-N1-C2-C3 -61°; N1-C2-C3-C4 -81°; C4-C5-C6-C7 3°; C5-C6-C7-C8 -85°; O13-C14-C15-F16 -71°", "relative_energy_ev": 0.003}
{"conformer": "3", "shape": "H19-N1-C2-C3 175°; N1-C2-C3-C4 -46°; C4-C5-C6-C7 113°; C5-C6-C7-C8 -84°; O13-C14-C15-F16 -63°", "relative_energy_ev": 0.028}
{"conformer": "4", "shape": "H19-N1-C2-C3 -62°; N1-C2-C3-C4 -92°; C4-C5-C6-C7 107°; C5-C6-C7-C8 77°; O13-C14-C15-F16 -69°", "relative_energy_ev": 0.029}
{"conformer": "5", "shape": "H19-N1-C2-C3 61°; N1-C2-C3-C4 -94°; C4-C5-C6-C7 -2°; C5-C6-C7-C8 -85°; O13-C14-C15-F16 -175°", "relative_energy_ev": 0.059}

**C#Cc1cccc(NCS(C)(=O)=O)c1**

{"conformer": "1", "shape": "C6-C7-N8-C9 143°; C7-N8-C9-S10 -81°; N8-C9-S10-C11 71°", "relative_energy_ev": 0.000}
{"conformer": "2", "shape": "C6-C7-N8-C9 -40°; C7-N8-C9-S10 -81°; N8-C9-S10-C11 69°", "relative_energy_ev": 0.010}
{"conformer": "3", "shape": "C6-C7-N8-C9 166°; C7-N8-C9-S10 180°; N8-C9-S10-C11 -70°", "relative_energy_ev": 0.049}
{"conformer": "4", "shape": "C6-C7-N8-C9 -16°; C7-N8-C9-S10 180°; N8-C9-S10-C11 -70°", "relative_energy_ev": 0.057}
{"conformer": "5", "shape": "C6-C7-N8-C9 -31°; C7-N8-C9-S10 101°; N8-C9-S10-C11 54°", "relative_energy_ev": 0.082}

**C[Si](C)(C)c1ccc(S[C@]2(C(=O)NCSc3cnccn3)CO2)[nH]1**

{"conformer": "1", "shape": "C1-Si2-C5-C6 49°; C7-C8-S9-C10 119°; C8-S9-C10-C11 87°; S9-C10-C11-O12 -43°; C10-C11-N13-C14 169°; hydrogen bond N24-H···O12 2.00 Å", "relative_energy_ev": 0.000}
{"conformer": "2", "shape": "C1-Si2-C5-C6 45°; C7-C8-S9-C10 -105°; C8-S9-C10-C11 -52°; S9-C10-C11-O12 -38°; C10-C11-N13-C14 -167°; hydrogen bond N13-H···N21 2.25 Å; hydrogen bond N24-H···O12 2.18 Å", "relative_energy_ev": 0.144}
{"conformer": "3", "shape": "C1-Si2-C5-C6 140°; C7-C8-S9-C10 -111°; C8-S9-C10-C11 -47°; S9-C10-C11-O12 -49°; C10-C11-N13-C14 -28°; hydrogen bond N24-H···O12 2.25 Å", "relative_energy_ev": 0.145}
{"conformer": "4", "shape": "C1-Si2-C5-C6 -53°; C7-C8-S9-C10 80°; C8-S9-C10-C11 168°; S9-C10-C11-O12 -43°; C10-C11-N13-C14 171°", "relative_energy_ev": 0.148}
{"conformer": "5", "shape": "C1-Si2-C5-C6 -130°; C7-C8-S9-C10 118°; C8-S9-C10-C11 87°; S9-C10-C11-O12 -41°; C10-C11-N13-C14 171°; hydrogen bond N24-H···O12 2.01 Å", "relative_energy_ev": 0.223}

**C1CC[C@H]2CSCC[C@H]2NC1**

{"conformer": "1", "shape": "C3 on C4 equatorial; N10 on C9 axial", "relative_energy_ev": 0.000}
{"conformer": "2", "shape": "differs in other angles", "relative_energy_ev": 0.091}
{"conformer": "3", "shape": "C3 on C4 equatorial; N10 on C9 axial", "relative_energy_ev": 0.144}
{"conformer": "4", "shape": "differs in other angles", "relative_energy_ev": 0.286}
{"conformer": "5", "shape": "differs in other angles", "relative_energy_ev": 0.295}